**Computed electron affinities of radicals (gas phase, 298.15 K, ±1.9 kJ/mol)**

radical,anion,electron affinity (kJ/mol)
NCNC(=O)[C](N)S,NCNC(=O)[C-](N)S,132
[NH]CNC(=O)C(N)S,[NH-]CNC(=O)C(N)S,148
[NH]c1nnc(N)o1,[NH-]c1nnc(N)o1,189
[O]C1CCCSCCC1,[O-]C1CCCSCCC1,201
NCNC(=O)C(N)[S],NCNC(=O)C(N)[S-],273
NC[N]C(=O)C(N)S,NC[N-]C(=O)C(N)S,318